Computed bond lengths and angles of CNc1cccc(O)c1 (gas phase, atoms numbered as in the SMILES, hydrogens last):

bond,length (Å)
C1-N2,1.446
N2-C3,1.386
C3:C4,1.399
C4:C5,1.390
C5:C6,1.387
C6:C7,1.394
C7-O8,1.366
C7:C9,1.383
C9:C3,1.399

angle,value (degrees)
C1-N2-C3,120.1
N2-C3-C4,121.8
N2-C3-C9,119.0
C4-C3-C9,119.2
C3-C4-C5,119.6
C4-C5-C6,121.5
C5-C6-C7,118.5
C6-C7-O8,122.1
C6-C7-C9,121.0
O8-C7-C9,116.9
C7-C9-C3,120.2